# Calculated bond strengths (isolated molecules, 298.15 K, ±0.02 eV)

## NCc1ccccc1F

bond: radicals formed; bond dissociation enthalpy (eV)
C-N: [NH2] + [CH2]c1ccccc1F; 3.191
C-H: N[CH]c1ccccc1F + [H]; 3.493
C-C: [CH2]N + Fc1[c]cccc1; 4.252
N-H: [NH]Cc1ccccc1F + [H]; 4.339
C-H: NCc1[c]cccc1F + [H]; 4.891
C-H: NCc1cc[c]cc1F + [H]; 4.908
C-H: NCc1c[c]ccc1F + [H]; 4.919
C-H: NCc1ccc[c]c1F + [H]; 4.988
C-F: NCc1[c]cccc1 + [F]; 5.501

## NCc1ccccc1[N+](=O)[O-]

C-N: NCc1[c]cccc1 + O=[N+][O-]; 3.118
C-N: [NH2] + [CH2]c1ccccc1[N+](=O)[O-]; 3.237
C-H: N[CH]c1ccccc1[N+](=O)[O-] + [H]; 3.416
C-C: [CH2]N + O=[N+]([O-])c1[c]cccc1; 4.185
N-H: [NH]Cc1ccccc1[N+](=O)[O-] + [H]; 4.336
C-H: NCc1[c]cccc1[N+](=O)[O-] + [H]; 4.901
C-H: NCc1c[c]ccc1[N+](=O)[O-] + [H]; 4.906
C-H: NCc1cc[c]cc1[N+](=O)[O-] + [H]; 4.934
C-H: NCc1ccc[c]c1[N+](=O)[O-] + [H]; 4.989

## Nc1ccccc1C=O

C-H: Nc1ccccc1[C]=O + [H]; 3.978
N-H: [NH]c1ccccc1C=O + [H]; 4.162
C-C: Nc1[c]cccc1 + [CH]=O; 4.529
C-N: [NH2] + O=Cc1[c]cccc1; 4.753
C-H: Nc1c[c]ccc1C=O + [H]; 4.868
C-H: Nc1ccc[c]c1C=O + [H]; 4.901
C-H: Nc1[c]cccc1C=O + [H]; 4.925
C-H: Nc1cc[c]cc1C=O + [H]; 4.953

## Nc1ccccc1Cl

N-H: [NH]c1ccccc1Cl + [H]; 3.969
C-Cl: Nc1[c]cccc1 + [Cl]; 4.275
C-N: [NH2] + Clc1[c]cccc1; 4.637
C-H: Nc1c[c]ccc1Cl + [H]; 4.901
C-H: Nc1[c]cccc1Cl + [H]; 4.910
C-H: Nc1cc[c]cc1Cl + [H]; 4.937
C-H: Nc1ccc[c]c1Cl + [H]; 4.944

## Nc1ccccc1N

N-H: [NH]c1ccccc1N + [H]; 3.675
C-N: [NH2] + Nc1[c]cccc1; 4.548
C-H: Nc1[c]cccc1N + [H]; 4.897
C-H: Nc1c[c]ccc1N + [H]; 4.909

## Nc1ccccc1O

O-H: Nc1ccccc1[O] + [H]; 3.380
N-H: [NH]c1ccccc1O + [H]; 3.621
C-N: [NH2] + Oc1[c]cccc1; 4.537
C-O: Nc1[c]cccc1 + [OH]; 4.855
C-H: Nc1ccc[c]c1O + [H]; 4.902
C-H: Nc1[c]cccc1O + [H]; 4.905
C-H: Nc1cc[c]cc1O + [H]; 4.906
C-H: Nc1c[c]ccc1O + [H]; 4.911

## Nc1ccccc1S

S-H: Nc1ccccc1[S] + [H]; 3.295
N-H: [NH]c1ccccc1S + [H]; 3.836
C-S: Nc1[c]cccc1 + [SH]; 3.912
C-N: [NH2] + Sc1[c]cccc1; 4.606
C-H: Nc1c[c]ccc1S + [H]; 4.885
C-H: Nc1[c]cccc1S + [H]; 4.897
C-H: Nc1ccc[c]c1S + [H]; 4.908
C-H: Nc1cc[c]cc1S + [H]; 4.929

## O=C(O)c1ccccc1Br

C-Br: O=C(O)c1[c]cccc1 + [Br]; 3.352
C-C: O=[C]O + Brc1[c]cccc1; 4.433
C-O: O=[C]c1ccccc1Br + [OH]; 4.593
O-H: [O]C(=O)c1ccccc1Br + [H]; 4.635
C-H: O=C(O)c1cc[c]cc1Br + [H]; 4.893
C-H: O=C(O)c1[c]cccc1Br + [H]; 4.905
C-H: O=C(O)c1c[c]ccc1Br + [H]; 4.921
C-H: O=C(O)c1ccc[c]c1Br + [H]; 4.943